**Computed enthalpies of isomers (isolated molecules, 298.15 K)**

C11H16N4O2S (±0.3 kcal/mol):

| isomer | relative enthalpy (kcal/mol) |
| --- | --- |
| O=S(=O)(Nc1ccnnc1)[C@@]12CCNC[C@@H]1CC2 | 0.0 |
| O=S(=O)(Nc1ccnnc1)[C@@]12CCNC[C@H]1CC2 | 12.0 |

C10H12O2S2 (±0.6 kcal/mol):

| isomer | relative enthalpy (kcal/mol) |
| --- | --- |
| O=C(O)CCSSCc1ccccc1 | 0.0 |
| Cc1ccc(CSSCC(=O)O)cc1 | 0.9 |
| O=C(O)CSSCCc1ccccc1 | 3.3 |
| CC(=O)CCC(=O)SCc1cccs1 | 19.0 |
| CC(=O)CCSC(=O)Cc1cccs1 | 19.7 |
| CSCC(=O)SCOc1ccccc1 | 30.2 |
| CC(=O)CCOC(=S)Cc1cccs1 | 32.5 |
| C[S@@](=O)CSC(=O)Cc1ccccc1 | 34.1 |
| CS(=O)(=O)C1=CCC[C@@H]1c1cccs1 | 39.7 |
| COc1ccc(COC(=S)CS)cc1 | 41.4 |
| CS(=O)(=O)[C@@H]1C[C@H]1/C=C/c1cccs1 | 57.4 |
| C=C(CO/C=C/[S@@](C)=O)c1cccs1 | 76.8 |